## Effects of one substituent, calculated (gas phase, 298.15 K, ±0.5 kcal/mol)

### Bond dissociation enthalpy

substituent: molecule, product, bond dissociation enthalpy (kcal/mol)
isopropyl: CC(C)Cc1cccc(C(=O)N=[N+]=[N-])c1, CC(C)Cc1[c]ccc(C(=O)N=[N+]=[N-])c1 + [H], 112.6
H: Cc1cccc(C(=O)N=[N+]=[N-])c1, Cc1[c]ccc(C(=O)N=[N+]=[N-])c1 + [H], 112.7
ethyl: CCCc1cccc(C(=O)N=[N+]=[N-])c1, CCCc1[c]ccc(C(=O)N=[N+]=[N-])c1 + [H], 112.7
hydroxymethyl: [N-]=[N+]=NC(=O)c1cccc(CCO)c1, [N-]=[N+]=NC(=O)c1cc[c]c(CCO)c1 + [H], 113.0
methoxycarbonyl: COC(=O)Cc1cccc(C(=O)N=[N+]=[N-])c1, COC(=O)Cc1[c]ccc(C(=O)N=[N+]=[N-])c1 + [H], 113.3
hydroxy: [N-]=[N+]=NC(=O)c1cccc(CO)c1, [N-]=[N+]=NC(=O)c1cc[c]c(CO)c1 + [H], 113.4
methylsulfonyl: CS(=O)(=O)Cc1cccc(C(=O)N=[N+]=[N-])c1, CS(=O)(=O)Cc1[c]ccc(C(=O)N=[N+]=[N-])c1 + [H], 113.5

2-furyl: O=C(Cc1ccco1)C(O)OC(F)(F)F, O=[C]C(O)OC(F)(F)F + [CH2]c1ccco1, 74.3
methoxy: COCC(=O)C(O)OC(F)(F)F, [CH2]OC + O=[C]C(O)OC(F)(F)F, 84.6
hydroxy: O=C(CO)C(O)OC(F)(F)F, O=[C]C(O)OC(F)(F)F + [CH2]O, 86.1
cyanomethyl: N#CCCC(=O)C(O)OC(F)(F)F, [CH2]CC#N + O=[C]C(O)OC(F)(F)F, 89.6
methyl: CCC(=O)C(O)OC(F)(F)F, [CH2]C + O=[C]C(O)OC(F)(F)F, 90.1
H: CC(=O)C(O)OC(F)(F)F, [CH3] + O=[C]C(O)OC(F)(F)F, 90.8

### Deprotonation enthalpy

substituent: molecule, product, deprotonation enthalpy (kcal/mol)
acetoxy: CC(=O)OC1CCN(Br)C(=O)C1, CC(=O)OC1[CH-]C(=O)N(Br)CC1, 354.1
trifluoromethyl: O=C1CC(C(F)(F)F)CCN1Br, O=C1[CH-]C(C(F)(F)F)CCN1Br, 355.6
acetamido: CC(=O)NC1CCN(Br)C(=O)C1, CC(=O)NC1[CH-]C(=O)N(Br)CC1, 356.4
carboxy: O=C(O)C1CCN(Br)C(=O)C1, O=C(O)C1[CH-]C(=O)N(Br)CC1, 358.2
methoxy: COC1CCN(Br)C(=O)C1, COC1[CH-]C(=O)N(Br)CC1, 358.6
methylthio: CSC1CCN(Br)C(=O)C1, CSC1[CH-]C(=O)N(Br)CC1, 359.2
methoxycarbonyl: COC(=O)C1CCN(Br)C(=O)C1, COC(=O)C1[CH-]C(=O)N(Br)CC1, 359.4
amino: NC1CCN(Br)C(=O)C1, NC1[CH-]C(=O)N(Br)CC1, 362.1
hydroxymethyl: O=C1CC(CO)CCN1Br, O=C1[CH-]C(CO)CCN1Br, 363.2
isopropyl: CC(C)C1CCN(Br)C(=O)C1, CC(C)C1[CH-]C(=O)N(Br)CC1, 364.1
aminomethyl: NCC1CCN(Br)C(=O)C1, NCC1[CH-]C(=O)N(Br)CC1, 364.7
methyl: CC1CCN(Br)C(=O)C1, CC1[CH-]C(=O)N(Br)CC1, 365.0